Calculated conformers (gas phase, atoms numbered as in the SMILES, hydrogens last, ±0.004 eV)

C=C[C@@H]1C[C@@H](C(C)(C)C)OC1=O

conformer	shape	relative energy (eV)
1	C1-C2-C3-C4 -17°; C4-C5-C6-C7 54°	0.000
2	C1-C2-C3-C4 -5°; C4-C5-C6-C7 -61°	0.000
3	C1-C2-C3-C4 -130°; C4-C5-C6-C7 -178°	0.020

C=C[C@@H]1C[C@H](C(C)(C)C)OC1=O

conformer	shape	relative energy (eV)
1	C1-C2-C3-C4 -16°; C4-C5-C6-C7 60°	0.000
2	C1-C2-C3-C4 -118°; C4-C5-C6-C7 178°	0.020
3	C1-C2-C3-C4 116°; C4-C5-C6-C7 59°	0.057

COC(=O)Oc1nc(CO)ns1

conformer	shape	relative energy (eV)
1	C1-O2-C3-O4 0°; O2-C3-O5-C6 180°; C3-O5-C6-N7 180°; N7-C8-C9-O10 179°; C8-C9-O10-H18 2°; hydrogen bond O10-H···N11 2.10 Å	0.000
2	C1-O2-C3-O4 0°; O2-C3-O5-C6 180°; C3-O5-C6-N7 180°; N7-C8-C9-O10 40°; C8-C9-O10-H18 -43°	0.030
3	C1-O2-C3-O4 0°; O2-C3-O5-C6 -169°; C3-O5-C6-N7 64°; N7-C8-C9-O10 178°; C8-C9-O10-H18 4°; hydrogen bond O10-H···N11 2.11 Å	0.184
4	C1-O2-C3-O4 0°; O2-C3-O5-C6 -172°; C3-O5-C6-N7 68°; N7-C8-C9-O10 43°; C8-C9-O10-H18 -48°	0.207

18
COC(=O)Oc1nc(CO)ns1 conformer 1, 0.000 eV
C -2.53 3.31 1.45
O -2.35 1.91 1.19
C -1.17 1.61 0.68
O -0.27 2.36 0.43
O -1.14 0.27 0.50
C -0.01 -0.26 -0.03
N 0.05 -1.55 -0.21
C 1.27 -1.82 -0.75
C 1.64 -3.24 -1.08
O 2.92 -3.33 -1.65
N 2.12 -0.85 -0.97
S 1.42 0.57 -0.50
H -2.42 3.88 0.53
H -1.79 3.65 2.17
H -3.53 3.40 1.85
H 0.89 -3.64 -1.77
H 1.59 -3.83 -0.16
H 3.29 -2.44 -1.67

18
COC(=O)Oc1nc(CO)ns1 conformer 2, 0.030 eV
C 2.04 -1.38 3.57
O 1.91 -0.52 2.42
C 0.82 -0.75 1.71
O -0.04 -1.56 1.93
O 0.83 0.12 0.67
C -0.21 0.06 -0.20
N -0.23 0.89 -1.20
C -1.36 0.63 -1.93
C -1.63 1.48 -3.13
O -0.45 1.74 -3.85
N -2.18 -0.31 -1.53
S -1.57 -0.99 -0.15
H 2.07 -2.42 3.25
H 1.21 -1.22 4.24
H 2.98 -1.09 4.03
H -2.11 2.41 -2.81
H -2.32 0.95 -3.79
H 0.23 1.96 -3.21

18
COC(=O)Oc1nc(CO)ns1 conformer 3, 0.184 eV
C 1.05 3.04 -2.68
O 1.60 1.87 -2.04
C 0.89 1.45 -1.02
O -0.12 1.91 -0.58
O 1.55 0.36 -0.51
C 0.87 -0.36 0.42
N -0.23 -1.00 0.18
C -0.57 -1.65 1.34
C -1.81 -2.48 1.39
O -1.99 -3.10 2.64
N 0.20 -1.55 2.40
S 1.46 -0.56 2.01
H 0.99 3.86 -1.97
H 0.06 2.81 -3.07
H 1.74 3.27 -3.48
H -1.76 -3.23 0.60
H -2.66 -1.83 1.17
H -1.28 -2.80 3.21

18
COC(=O)Oc1nc(CO)ns1 conformer 4, 0.207 eV
C -2.12 1.90 2.88
O -1.63 2.10 1.54
C -0.66 1.27 1.21
O -0.16 0.42 1.88
O -0.29 1.60 -0.06
C 0.59 0.74 -0.65
N 0.31 -0.47 -0.99
C 1.41 -0.99 -1.61
C 1.37 -2.41 -2.08
O 0.13 -2.71 -2.70
N 2.48 -0.24 -1.77
S 2.17 1.23 -1.08
H -1.32 2.04 3.59
H -2.53 0.90 2.98
H -2.89 2.65 3.01
H 1.55 -3.07 -1.23
H 2.15 -2.58 -2.81
H -0.56 -2.39 -2.12

N#Cc1cc(CN)n[nH]1

conformer	shape	relative energy (eV)
1	C4-C5-C6-N7 37°; C5-C6-N7-H13 68°	0.000
2	C4-C5-C6-N7 -146°; C5-C6-N7-H13 -56°	0.023

15
N#Cc1cc(CN)n[nH]1 conformer 1, 0.000 eV
N 2.65 1.15 3.24
C 2.07 0.81 2.30
C 1.38 0.39 1.13
C 0.06 0.03 0.93
C -0.01 -0.28 -0.44
C -1.20 -0.74 -1.21
N -2.41 -0.07 -0.72
N 1.16 -0.11 -1.04
N 2.00 0.29 -0.08
H -0.73 -0.00 1.66
H -1.00 -0.60 -2.28
H -1.34 -1.81 -1.05
H -2.37 0.91 -0.95
H -3.23 -0.45 -1.18
H 2.96 0.49 -0.29

15
N#Cc1cc(CN)n[nH]1 conformer 2, 0.023 eV
N -4.14 -1.42 -0.51
C -3.03 -1.09 -0.42
C -1.67 -0.70 -0.31
C -0.95 -0.18 0.74
C 0.35 0.02 0.22
C 1.57 0.54 0.93
N 2.48 1.33 0.12
N 0.42 -0.36 -1.05
N -0.81 -0.79 -1.36
H -1.32 0.04 1.73
H 1.24 1.14 1.78
H 2.12 -0.31 1.34
H 2.76 0.78 -0.69
H 2.00 2.14 -0.25
H -1.01 -1.12 -2.29

C=C(O)CCC(C)=O

conformer	shape	relative energy (eV)
1	C1-C2-O3-H11 -177°; C1-C2-C4-C5 111°; C2-C4-C5-C6 79°; C4-C5-C6-C7 170°; hydrogen bond O3-H···O8 1.85 Å	0.000
2	C1-C2-O3-H11 0°; C1-C2-C4-C5 118°; C2-C4-C5-C6 -179°; C4-C5-C6-C7 -177°	0.088
3	C1-C2-O3-H11 2°; C1-C2-C4-C5 115°; C2-C4-C5-C6 -66°; C4-C5-C6-C7 118°	0.115
4	C1-C2-O3-H11 0°; C1-C2-C4-C5 -1°; C2-C4-C5-C6 -180°; C4-C5-C6-C7 180°	0.117
5	C1-C2-O3-H11 0°; C1-C2-C4-C5 -117°; C2-C4-C5-C6 -178°; C4-C5-C6-C7 90°	0.145

18
C=C(O)CCC(C)=O conformer 1, 0.000 eV
C -1.69 -2.34 0.88
C -1.37 -1.06 0.72
O -2.24 -0.21 0.11
C -0.06 -0.47 1.17
C 0.86 -0.05 0.03
C 0.53 1.28 -0.62
C 1.54 1.82 -1.59
O -0.50 1.88 -0.37
H -2.63 -2.73 0.53
H -1.00 -3.01 1.37
H -1.82 0.66 0.05
H 0.45 -1.22 1.77
H -0.25 0.39 1.81
H 1.90 0.02 0.38
H 0.87 -0.81 -0.76
H 1.73 1.09 -2.38
H 1.18 2.75 -2.02
H 2.49 1.99 -1.08

18
C=C(O)CCC(C)=O conformer 2, 0.088 eV
C -1.82 -0.37 -2.40
C -0.79 0.22 -1.80
O 0.37 0.57 -2.44
C -0.73 0.60 -0.35
C 0.40 -0.12 0.37
C 0.47 0.21 1.84
C 1.61 -0.40 2.61
O -0.35 0.93 2.37
H -1.80 -0.62 -3.45
H -2.71 -0.62 -1.83
H 0.29 0.31 -3.36
H -0.59 1.67 -0.26
H -1.68 0.36 0.12
H 1.36 0.11 -0.08
H 0.29 -1.21 0.28
H 1.60 -1.48 2.50
H 2.56 -0.04 2.20
H 1.54 -0.13 3.66

18
C=C(O)CCC(C)=O conformer 3, 0.115 eV
C -1.64 -0.35 1.58
C -1.45 -0.21 0.27
O -1.66 -1.22 -0.64
C -0.96 1.03 -0.41
C 0.40 0.82 -1.07
C 1.46 0.55 -0.02
C 2.16 -0.78 -0.07
O 1.71 1.38 0.82
H -1.98 -1.28 2.01
H -1.44 0.48 2.24
H -1.98 -1.99 -0.17
H -1.69 1.33 -1.16
H -0.88 1.83 0.33
H 0.68 1.73 -1.60
H 0.35 0.01 -1.79
H 2.88 -0.86 0.73
H 2.64 -0.91 -1.04
H 1.41 -1.57 0.01

18
C=C(O)CCC(C)=O conformer 4, 0.117 eV
C 0.17 2.56 -0.01
C 0.42 1.73 1.01
O 0.81 2.17 2.25
C 0.32 0.24 1.01
C -0.12 -0.36 -0.31
C -0.20 -1.87 -0.27
C -0.64 -2.54 -1.54
O 0.07 -2.50 0.73
H -0.14 2.17 -0.97
H 0.27 3.63 0.10
H 0.87 3.13 2.23
H -0.36 -0.06 1.80
H 1.29 -0.16 1.30
H 0.57 -0.08 -1.12
H -1.10 0.02 -0.61
H -0.69 -3.62 -1.40
H -1.61 -2.16 -1.85
H 0.07 -2.31 -2.34

OCC[C@@H]1CCN([C@@H](O)n2cnc3ncccc32)C1

conformer	shape	relative energy (eV)
1	H20-O1-C2-C3 179°; O1-C2-C3-C4 -66°; C2-C3-C4-C5 -173°; C6-N7-C8-O9 55°; N7-C8-O9-H31 56°	0.000
2	H20-O1-C2-C3 -64°; O1-C2-C3-C4 -177°; C2-C3-C4-C5 -65°; C6-N7-C8-O9 180°; N7-C8-O9-H31 52°	0.016
3	H20-O1-C2-C3 179°; O1-C2-C3-C4 61°; C2-C3-C4-C5 -174°; C6-N7-C8-O9 -178°; N7-C8-O9-H31 -176°	0.021
4	H20-O1-C2-C3 178°; O1-C2-C3-C4 177°; C2-C3-C4-C5 -70°; C6-N7-C8-O9 55°; N7-C8-O9-H31 59°	0.031
5	H20-O1-C2-C3 -176°; O1-C2-C3-C4 -60°; C2-C3-C4-C5 -62°; C6-N7-C8-O9 65°; N7-C8-O9-H31 -153°	0.043